Calculated positions (nm) and forces (kJ/mol/nm, ±9), one bond to hydrogen stretched or pressed. Atoms in the order of the SMILES, hydrogens last

molecule               bond    relaxed length (nm)  length (nm)  force on H, away from its neighbour (kJ/mol/nm)  energy above the relaxed shape (kJ/mol)
C/N=C(\CO)C[S@@](C)=O  C1–H12  0.1093               0.0961       6084                                             35.1

C/N=C(\CO)C[S@@](C)=O

atom x y z Fx Fy Fz
C1 0.0641 0.2445 0.0144 -3479 -1261 4407
N2 0.0872 0.1078 0.0593 -41 -137 77
C3 0.0665 0.0143 -0.0249 25 44 24
C4 0.0175 0.0353 -0.1669 -18 22 -2
O5 0.0046 -0.0828 -0.2412 -10 -13 4
C6 0.0903 -0.1265 0.0212 5 -9 4
S7 -0.0629 -0.2153 0.0630 9 20 12
C8 -0.1207 -0.1061 0.1924 -15 -29 8
O9 -0.1571 -0.1967 -0.0516 -10 3 -16
H10 0.0851 0.3126 0.0962 -80 -20 83
H11 -0.0393 0.2595 -0.0177 -47 -15 95
H12 0.1211 0.2673 -0.0595 3630 1395 -4679
H13 0.0891 0.0989 -0.2192 0 -6 -4
H14 -0.0770 0.0908 -0.1626 4 -8 5
H15 -0.0664 -0.1342 -0.1993 3 5 -10
H16 0.1362 -0.1869 -0.0568 8 -6 -6
H17 0.1515 -0.1266 0.1112 3 2 4
H18 -0.2155 -0.1473 0.2262 4 5 -8
H19 -0.1339 -0.0060 0.1524 4 7 2
H20 -0.0484 -0.1057 0.2737 7 4 2